Calculated conformers (isolated molecules, atoms numbered as in the SMILES, hydrogens last, machine-learned potential, ±0.4 kJ/mol):

CC(=O)O/N=C\c1cccs1

conformer	shape	energy above the lowest (kJ/mol)
1	C1-C2-O4-N5 0°; C2-O4-N5-C6 -179°; N5-C6-C7-C8 -180°	0.00
2	C1-C2-O4-N5 180°; C2-O4-N5-C6 -179°; N5-C6-C7-C8 179°	1.95
3	C1-C2-O4-N5 176°; C2-O4-N5-C6 173°; N5-C6-C7-C8 -179°	2.13
4	C1-C2-O4-N5 0°; C2-O4-N5-C6 -180°; N5-C6-C7-C8 0°	4.20
5	C1-C2-O4-N5 -176°; C2-O4-N5-C6 -176°; N5-C6-C7-C8 -1°	9.85

CC(C)(C)/C=N\OC(=O)CC=O

conformer	shape	energy above the lowest (kJ/mol)
1	C1-C2-C5-N6 179°; C5-N6-O7-C8 -166°; N6-O7-C8-O9 -177°; O7-C8-C10-C11 70°; C8-C10-C11-O12 5°	0.00
2	C1-C2-C5-N6 -179°; C5-N6-O7-C8 177°; N6-O7-C8-O9 178°; O7-C8-C10-C11 179°; C8-C10-C11-O12 130°	1.24
3	C1-C2-C5-N6 179°; C5-N6-O7-C8 -177°; N6-O7-C8-O9 179°; O7-C8-C10-C11 -73°; C8-C10-C11-O12 -138°	4.20

CC(C)(C)/C=N/OC(=O)CCCO

conformer	shape	energy above the lowest (kJ/mol)
1	C1-C2-C5-N6 0°; C5-N6-O7-C8 177°; N6-O7-C8-O9 0°; O7-C8-C10-C11 171°; C8-C10-C11-C12 -81°; hydrogen bond O13-H···O9 2.18 Å	0.00
2	C1-C2-C5-N6 -121°; C5-N6-O7-C8 180°; N6-O7-C8-O9 -177°; O7-C8-C10-C11 -85°; C8-C10-C11-C12 -47°; hydrogen bond O13-H···O9 2.20 Å	0.22
3	C1-C2-C5-N6 -120°; C5-N6-O7-C8 -176°; N6-O7-C8-O9 -1°; O7-C8-C10-C11 165°; C8-C10-C11-C12 68°; hydrogen bond O13-H···O9 1.88 Å	1.50
4	C1-C2-C5-N6 122°; C5-N6-O7-C8 -173°; N6-O7-C8-O9 0°; O7-C8-C10-C11 -105°; C8-C10-C11-C12 -65°; hydrogen bond O13-H···O9 1.97 Å	2.54
5	C1-C2-C5-N6 -122°; C5-N6-O7-C8 173°; N6-O7-C8-O9 -3°; O7-C8-C10-C11 -172°; C8-C10-C11-C12 70°	2.69